# Tautomeric equilibria (calculated, isolated molecules, 298.15 K, ±0.3 to 0.7 kcal/mol)

{"tautomer_a": "CC(=O)OCC(O)=CC#N", "tautomer_b": "CC(=O)OCC(=O)CC#N", "delta_h_a_to_b_kcal_per_mol": -3.6, "delta_g_a_to_b_kcal_per_mol": -4.3}
{"tautomer_a": "C=C(O)OCC(=O)CC#N", "tautomer_b": "CC(=O)OCC(=O)CC#N", "delta_h_a_to_b_kcal_per_mol": -26.3, "delta_g_a_to_b_kcal_per_mol": -27.0}
{"tautomer_a": "C=C(O)OC=C(O)CC#N", "tautomer_b": "CC(=O)OCC(=O)CC#N", "delta_h_a_to_b_kcal_per_mol": -33.7, "delta_g_a_to_b_kcal_per_mol": -34.1}
{"tautomer_a": "C=C(O)OCC(O)=CC#N", "tautomer_b": "CC(=O)OCC(=O)CC#N", "delta_h_a_to_b_kcal_per_mol": -31.1, "delta_g_a_to_b_kcal_per_mol": -32.2}
{"tautomer_a": "C=C(O)OC=C(O)CCl", "tautomer_b": "CC(=O)OCC(=O)CCl", "delta_h_a_to_b_kcal_per_mol": -34.2, "delta_g_a_to_b_kcal_per_mol": -34.6}
{"tautomer_a": "C=C(O)OCC(=O)CCl", "tautomer_b": "CC(=O)OCC(=O)CCl", "delta_h_a_to_b_kcal_per_mol": -26.7, "delta_g_a_to_b_kcal_per_mol": -27.5}
{"tautomer_a": "CC(=O)OCC(O)=CCl", "tautomer_b": "CC(=O)OCC(=O)CCl", "delta_h_a_to_b_kcal_per_mol": -6.9, "delta_g_a_to_b_kcal_per_mol": -7.1}
{"tautomer_a": "CC(=O)OC=C(O)CCl", "tautomer_b": "CC(=O)OCC(=O)CCl", "delta_h_a_to_b_kcal_per_mol": -8.3, "delta_g_a_to_b_kcal_per_mol": -8.2}
{"tautomer_a": "CC(=O)OC=C(O)CF", "tautomer_b": "CC(=O)OCC(=O)CF", "delta_h_a_to_b_kcal_per_mol": -8.6, "delta_g_a_to_b_kcal_per_mol": -8.5}
{"tautomer_a": "C=C(O)OC=C(O)CF", "tautomer_b": "CC(=O)OCC(=O)CF", "delta_h_a_to_b_kcal_per_mol": -34.5, "delta_g_a_to_b_kcal_per_mol": -35.0}
{"tautomer_a": "C=C(O)OCC(=O)CF", "tautomer_b": "CC(=O)OCC(=O)CF", "delta_h_a_to_b_kcal_per_mol": -27.8, "delta_g_a_to_b_kcal_per_mol": -28.6}
{"tautomer_a": "CC(=O)OCC(O)=CF", "tautomer_b": "CC(=O)OCC(=O)CF", "delta_h_a_to_b_kcal_per_mol": -8.6, "delta_g_a_to_b_kcal_per_mol": -9.4}
{"tautomer_a": "C=C(O)OC=C(O)S(C)(=O)=O", "tautomer_b": "CC(=O)OCC(=O)S(C)(=O)=O", "delta_h_a_to_b_kcal_per_mol": -32.6, "delta_g_a_to_b_kcal_per_mol": -33.3}
{"tautomer_a": "CC(=O)OC=C(O)S(C)(=O)=O", "tautomer_b": "CC(=O)OCC(=O)S(C)(=O)=O", "delta_h_a_to_b_kcal_per_mol": -6.7, "delta_g_a_to_b_kcal_per_mol": -7.0}
{"tautomer_a": "C=C(O)OCC(=O)S(C)(=O)=O", "tautomer_b": "CC(=O)OCC(=O)S(C)(=O)=O", "delta_h_a_to_b_kcal_per_mol": -27.1, "delta_g_a_to_b_kcal_per_mol": -27.6}
{"tautomer_a": "CC(=O)OC=C(O)c1ccc(C(F)(F)F)cc1", "tautomer_b": "CC(=O)OCC(=O)c1ccc(C(F)(F)F)cc1", "delta_h_a_to_b_kcal_per_mol": -7.9, "delta_g_a_to_b_kcal_per_mol": -7.5}
{"tautomer_a": "C=C(O)OC=C(O)c1ccc(C(F)(F)F)cc1", "tautomer_b": "CC(=O)OCC(=O)c1ccc(C(F)(F)F)cc1", "delta_h_a_to_b_kcal_per_mol": -33.8, "delta_g_a_to_b_kcal_per_mol": -34.1}
{"tautomer_a": "C=C(O)OCC(=O)c1ccc(C(F)(F)F)cc1", "tautomer_b": "CC(=O)OCC(=O)c1ccc(C(F)(F)F)cc1", "delta_h_a_to_b_kcal_per_mol": -27.0, "delta_g_a_to_b_kcal_per_mol": -27.6}
{"tautomer_a": "C=C1C=CC(C(O)=COC(C)=O)C=C1", "tautomer_b": "CC(=O)OCC(=O)c1ccc(C)cc1", "delta_h_a_to_b_kcal_per_mol": -39.8, "delta_g_a_to_b_kcal_per_mol": -40.0}
{"tautomer_a": "C=C(O)OC=C(O)c1ccc(C)cc1", "tautomer_b": "CC(=O)OCC(=O)c1ccc(C)cc1", "delta_h_a_to_b_kcal_per_mol": -35.1, "delta_g_a_to_b_kcal_per_mol": -35.2}
{"tautomer_a": "CC(=O)OC=C(O)c1ccc(C)cc1", "tautomer_b": "CC(=O)OCC(=O)c1ccc(C)cc1", "delta_h_a_to_b_kcal_per_mol": -9.5, "delta_g_a_to_b_kcal_per_mol": -8.9}
{"tautomer_a": "C=C(O)OCC(O)=c1ccc(=C)cc1", "tautomer_b": "CC(=O)OCC(=O)c1ccc(C)cc1", "delta_h_a_to_b_kcal_per_mol": -55.3, "delta_g_a_to_b_kcal_per_mol": -56.3}
{"tautomer_a": "C=C(O)[Si](C)(C)C", "tautomer_b": "CC(=O)[Si](C)(C)C", "delta_h_a_to_b_kcal_per_mol": -7.3, "delta_g_a_to_b_kcal_per_mol": -8.2}
{"tautomer_a": "C=C(O)c1ccncc1", "tautomer_b": "CC(=O)c1ccncc1", "delta_h_a_to_b_kcal_per_mol": -11.0, "delta_g_a_to_b_kcal_per_mol": -11.4}
{"tautomer_a": "CC(C)(C)C(O)=CC(F)(F)F", "tautomer_b": "CC(C)(C)C(=O)CC(F)(F)F", "delta_h_a_to_b_kcal_per_mol": -7.5, "delta_g_a_to_b_kcal_per_mol": -7.9}
{"tautomer_a": "CC(C)(C)C(O)=COC(F)(F)F", "tautomer_b": "CC(C)(C)C(=O)COC(F)(F)F", "delta_h_a_to_b_kcal_per_mol": -6.2, "delta_g_a_to_b_kcal_per_mol": -6.2}
{"tautomer_a": "CC(C)(C)C=C(O)CC(=O)O", "tautomer_b": "CC(C)(C)CC(=O)CC(=O)O", "delta_h_a_to_b_kcal_per_mol": -9.2, "delta_g_a_to_b_kcal_per_mol": -8.9}
{"tautomer_a": "CC(C)(C)CC(O)=CC(=O)O", "tautomer_b": "CC(C)(C)CC(=O)CC(=O)O", "delta_h_a_to_b_kcal_per_mol": 3.0, "delta_g_a_to_b_kcal_per_mol": 2.6}
{"tautomer_a": "CC(C)(C)CC(=O)C=C(O)O", "tautomer_b": "CC(C)(C)CC(=O)CC(=O)O", "delta_h_a_to_b_kcal_per_mol": -3.8, "delta_g_a_to_b_kcal_per_mol": -4.1}
{"tautomer_a": "CC(C)(C)C=C(O)C=C(O)O", "tautomer_b": "CC(C)(C)CC(=O)CC(=O)O", "delta_h_a_to_b_kcal_per_mol": -28.8, "delta_g_a_to_b_kcal_per_mol": -28.1}
{"tautomer_a": "CC(C)(C)CC(O)=CN", "tautomer_b": "CC(C)(C)CC(=O)CN", "delta_h_a_to_b_kcal_per_mol": -6.2, "delta_g_a_to_b_kcal_per_mol": -6.9}
{"tautomer_a": "CC(C)(C)C=C(O)CN", "tautomer_b": "CC(C)(C)CC(=O)CN", "delta_h_a_to_b_kcal_per_mol": -9.6, "delta_g_a_to_b_kcal_per_mol": -10.3}
{"tautomer_a": "CC(C)(C)CC(O)C=N", "tautomer_b": "CC(C)(C)CC(=O)CN", "delta_h_a_to_b_kcal_per_mol": -8.0, "delta_g_a_to_b_kcal_per_mol": -8.9}